# Reaction thermochemistry, calculated (isolated molecules, 298.15 K, ±0.6 kcal/mol)

reaction: type | reaction enthalpy (kcal/mol) | Gibbs energy of reaction (kcal/mol)
CP(C)(=O)C=CCCl + hydrogen bromide, Br -> CP(C)(=O)C(Br)CCCl: addition of hydrogen bromide to the C=C bond | -16.7 | -5.4
CP(C)(=O)C=CCCl + hydrogen bromide, Br -> CP(C)(=O)CC(Br)CCl: addition of hydrogen bromide to the C=C bond | -17.0 | -5.4
CP(C)C=CCS(C)(=O)=O + methane, C -> CC=CP(C)C + dimethyl sulfone, CS(C)(=O)=O: exchange of groups with methane | 3.1 | 0.6
CP(C)C=CCS(C)(=O)=O + water, O -> CP(C)C(O)CCS(C)(=O)=O: addition of water to the C=C bond | -7.3 | 5.0
CP(C)CC=CCCO + 1,3-butadiene, C=CC=C -> CP(C)CC1CC=CCC1CCO: Diels-Alder reaction with 1,3-butadiene | -35.1 | -20.3
CP(C)CC=CCCO + bromine, BrBr -> CP(C)CC(Br)C(Br)CCO: addition of bromine to the C=C bond | -27.1 | -14.8
CP(C)CC=CCc1ccccc1 + hydrogen bromide, Br -> CP(C)CCC(Br)Cc1ccccc1: addition of hydrogen bromide to the C=C bond | -17.3 | -5.9
CP(C)CC=CCc1ccccc1 + chlorine, ClCl -> CP(C)CC=CCc1ccccc1Cl + hydrogen chloride, Cl: chlorination of the aromatic ring | -30.1 | -28.9
CP(C)CC=CF + chlorine, ClCl -> CP(C)C(Cl)C=CF + hydrogen chloride, Cl: chlorination of a saturated carbon | -27.7 | -27.1
CP(C)CC=CF + chlorine, ClCl -> CP(CCl)CC=CF + hydrogen chloride, Cl: chlorination of a saturated carbon | -26.9 | -26.1
CS(=O)(=O)C=CCC(=O)O + methane, C -> C=CS(C)(=O)=O + propionic acid, CCC(=O)O: exchange of groups with methane | 3.9 | 1.7
CS(=O)(=O)C=CCC(=O)O + hydrogen bromide, Br -> CS(=O)(=O)CC(Br)CC(=O)O: addition of hydrogen bromide to the C=C bond | -18.7 | -6.6
CS(=O)(=O)C=CCC1CC1 + water, O -> CS(=O)(=O)C(O)CCC1CC1: addition of water to the C=C bond | -11.7 | 0.0
CS(=O)(=O)C=CCC1CC1 + methane, C -> methylcyclopropane, CC1CC1 + CC=CS(C)(=O)=O: exchange of groups with methane | 3.1 | 0.8
CS(=O)(=O)C=CCC=O + hydrogen, [H][H] -> CS(=O)(=O)C=CCCO: hydrogenation of the C=O bond | -18.8 | -9.9
CS(=O)(=O)C=CCC=O + methanol, CO -> COC(O)CC=CS(C)(=O)=O: addition of methanol to the carbonyl group | -13.5 | 0.7